# Isomers (computed, gas phase, 298.15 K)

## C5H7BN2O4S (±0.02 eV)

| isomer | ΔH relative to the lowest isomer listed (eV) |
| --- | --- |
| CCOB(O)c1nsc(C(=O)O)n1 | 0.000 |
| NS(=O)(=O)c1ccncc1B(O)O | 0.168 |
| NS(=O)(=O)c1ccnc(B(O)O)c1 | 0.172 |
| NS(=O)(=O)c1cncc(B(O)O)c1 | 0.288 |
| CS(=O)(=O)c1ccnc(B(O)O)n1 | 0.597 |
| CC(=O)[C@@H](B(O)O)c1nnc(S)o1 | 0.788 |
| O/N=C/[C@@H](O)OB(O)c1cncs1 | 1.980 |

## C12H19BrN3OP (±0.012 eV)

| isomer | ΔH relative to the lowest isomer listed (eV) |
| --- | --- |
| CP(C)[C@@]1(Br)Cc2cnnnc2C[C@H](CCO)C1 | 0.000 |
| CP(C)[C@@]1(Br)Cc2cnnnc2C[C@@H](CCO)C1 | 0.032 |

## C4H7BrN2 (±0.007 eV)

| isomer | ΔH relative to the lowest isomer listed (eV) |
| --- | --- |
| NC/N=C/C=C/Br | 0.000 |
| NC/N=C/C=C\Br | 0.004 |
| NC/N=C\C=C\Br | 0.141 |
| NC/N=C\C=C/Br | 0.166 |

## C5H9NO (±0.014 eV)

| isomer | ΔH relative to the lowest isomer listed (eV) |
| --- | --- |
| C[C@@H](O)CCC#N | 0.000 |
| C/C=N/CC(C)=O | 0.423 |
| CC(=O)N1CCC1 | 0.428 |
| NC[C@@H]1C[C@H]1C=O | 1.015 |
| N/C=C(\O)C1CC1 | 1.210 |

## C10H17N3S2 (±0.011 eV)

| isomer | ΔH relative to the lowest isomer listed (eV) |
| --- | --- |
| NN(C#C[C@@H]1CCCNC1)[C@H]1CSCS1 | 0.000 |
| NN(C#C[C@@H]1CCCNC1)[C@@H]1CSCS1 | 0.076 |

## C6H7F3S (±0.009 eV)

| isomer | ΔH relative to the lowest isomer listed (eV) |
| --- | --- |
| C=C(/C=C/C(F)(F)F)SC | 0.000 |
| C=C(/C=C\C(F)(F)F)SC | 0.176 |